## Bonds broken and formed (calculated, gas phase, 298.15 K, bond dissociation enthalpies in kcal/mol, ±0.6 kcal/mol)

N#Cc1ccc(CC(O)(C#N)B(O)O)cc1 + hydrogen, [H][H] -> benzonitrile, N#Cc1ccccc1 + CC(O)(C#N)B(O)O; broken C-C in N#Cc1ccc(CC(O)(C#N)B(O)O)cc1 103.8, H-H in hydrogen, [H][H] 104.1; formed C-H in benzonitrile, N#Cc1ccccc1 113.2, C-H in CC(O)(C#N)B(O)O 102.3; ΔH 207.9 - 215.5 = -7.6 kcal/mol